Bond lengths and angles, calculated (gas phase, atoms numbered as in the SMILES, hydrogens last):

FC(F)[C@H]1O[C@H]1CCl:

{"bond": "F1-C2", "length_angstrom": 1.356}
{"bond": "C2-F3", "length_angstrom": 1.355}
{"bond": "C2-C4", "length_angstrom": 1.496}
{"bond": "C4-O5", "length_angstrom": 1.427}
{"bond": "O5-C6", "length_angstrom": 1.429}
{"bond": "C6-C7", "length_angstrom": 1.498}
{"bond": "C7-Cl8", "length_angstrom": 1.781}
{"bond": "C6-C4", "length_angstrom": 1.461}

{"angle": "F1-C2-F3", "value_degrees": 107.3}
{"angle": "F1-C2-C4", "value_degrees": 109.0}
{"angle": "F3-C2-C4", "value_degrees": 109.2}
{"angle": "C2-C4-O5", "value_degrees": 115.4}
{"angle": "C2-C4-C6", "value_degrees": 123.0}
{"angle": "O5-C4-C6", "value_degrees": 59.3}
{"angle": "C4-O5-C6", "value_degrees": 61.5}
{"angle": "O5-C6-C7", "value_degrees": 115.8}
{"angle": "O5-C6-C4", "value_degrees": 59.2}
{"angle": "C7-C6-C4", "value_degrees": 124.0}
{"angle": "C6-C7-Cl8", "value_degrees": 109.3}

FC(F)[C@H]1O[C@@H]1CCl:

{"bond": "F1-C2", "length_angstrom": 1.356}
{"bond": "C2-F3", "length_angstrom": 1.355}
{"bond": "C2-C4", "length_angstrom": 1.495}
{"bond": "C4-O5", "length_angstrom": 1.427}
{"bond": "O5-C6", "length_angstrom": 1.430}
{"bond": "C6-C7", "length_angstrom": 1.496}
{"bond": "C7-Cl8", "length_angstrom": 1.781}
{"bond": "C6-C4", "length_angstrom": 1.457}

{"angle": "F1-C2-F3", "value_degrees": 107.3}
{"angle": "F1-C2-C4", "value_degrees": 109.3}
{"angle": "F3-C2-C4", "value_degrees": 109.8}
{"angle": "C2-C4-O5", "value_degrees": 114.2}
{"angle": "C2-C4-C6", "value_degrees": 119.9}
{"angle": "O5-C4-C6", "value_degrees": 59.4}
{"angle": "C4-O5-C6", "value_degrees": 61.3}
{"angle": "O5-C6-C7", "value_degrees": 114.7}
{"angle": "O5-C6-C4", "value_degrees": 59.2}
{"angle": "C7-C6-C4", "value_degrees": 120.2}
{"angle": "C6-C7-Cl8", "value_degrees": 109.5}

COc1cccc2ccc(CN)cc12:

{"bond": "C1-O2", "length_angstrom": 1.413}
{"bond": "O2-C3", "length_angstrom": 1.359}
{"bond": "C3:C4", "length_angstrom": 1.374}
{"bond": "C4:C5", "length_angstrom": 1.414}
{"bond": "C5:C6", "length_angstrom": 1.367}
{"bond": "C6:C7", "length_angstrom": 1.418}
{"bond": "C7:C8", "length_angstrom": 1.418}
{"bond": "C8:C9", "length_angstrom": 1.369}
{"bond": "C9:C10", "length_angstrom": 1.416}
{"bond": "C10-C11", "length_angstrom": 1.504}
{"bond": "C11-N12", "length_angstrom": 1.463}
{"bond": "C10:C13", "length_angstrom": 1.373}
{"bond": "C13:C14", "length_angstrom": 1.416}
{"bond": "C14:C3", "length_angstrom": 1.426}
{"bond": "C14:C7", "length_angstrom": 1.414}

{"angle": "C1-O2-C3", "value_degrees": 116.8}
{"angle": "O2-C3-C4", "value_degrees": 124.5}
{"angle": "O2-C3-C14", "value_degrees": 114.9}
{"angle": "C4-C3-C14", "value_degrees": 120.6}
{"angle": "C3-C4-C5", "value_degrees": 119.8}
{"angle": "C4-C5-C6", "value_degrees": 121.1}
{"angle": "C5-C6-C7", "value_degrees": 120.0}
{"angle": "C6-C7-C8", "value_degrees": 121.8}
{"angle": "C6-C7-C14", "value_degrees": 119.8}
{"angle": "C8-C7-C14", "value_degrees": 118.4}
{"angle": "C7-C8-C9", "value_degrees": 121.0}
{"angle": "C8-C9-C10", "value_degrees": 120.6}
{"angle": "C9-C10-C11", "value_degrees": 119.5}
{"angle": "C9-C10-C13", "value_degrees": 119.4}

CS(=O)(=O)c1cc(Cc2ccccc2)n[nH]1:

{"bond": "C1-S2", "length_angstrom": 1.763}
{"bond": "S2=O3", "length_angstrom": 1.435}
{"bond": "S2=O4", "length_angstrom": 1.428}
{"bond": "S2-C5", "length_angstrom": 1.744}
{"bond": "C5:C6", "length_angstrom": 1.377}
{"bond": "C6:C7", "length_angstrom": 1.410}
{"bond": "C7-C8", "length_angstrom": 1.494}
{"bond": "C8-C9", "length_angstrom": 1.511}
{"bond": "C9:C10", "length_angstrom": 1.396}
{"bond": "C10:C11", "length_angstrom": 1.388}
{"bond": "C11:C12", "length_angstrom": 1.393}
{"bond": "C12:C13", "length_angstrom": 1.389}
{"bond": "C13:C14", "length_angstrom": 1.393}
{"bond": "C7:N15", "length_angstrom": 1.335}
{"bond": "N15:N16", "length_angstrom": 1.337}
{"bond": "N16:C5", "length_angstrom": 1.351}
{"bond": "C14:C9", "length_angstrom": 1.391}

{"angle": "C1-S2-O3", "value_degrees": 108.1}
{"angle": "C1-S2-O4", "value_degrees": 108.0}
{"angle": "C1-S2-C5", "value_degrees": 103.7}
{"angle": "O3-S2-O4", "value_degrees": 121.4}
{"angle": "O3-S2-C5", "value_degrees": 105.6}
{"angle": "O4-S2-C5", "value_degrees": 108.7}
{"angle": "S2-C5-C6", "value_degrees": 132.8}
{"angle": "S2-C5-N16", "value_degrees": 120.1}
{"angle": "C6-C5-N16", "value_degrees": 107.1}
{"angle": "C5-C6-C7", "value_degrees": 104.2}
{"angle": "C6-C7-C8", "value_degrees": 128.2}
{"angle": "C6-C7-N15", "value_degrees": 111.2}
{"angle": "C8-C7-N15", "value_degrees": 120.5}
{"angle": "C7-C8-C9", "value_degrees": 112.1}

CC(=O)Oc1cc(Cl)nc(Br)c1:

{"bond": "C1-C2", "length_angstrom": 1.495}
{"bond": "C2=O3", "length_angstrom": 1.195}
{"bond": "C2-O4", "length_angstrom": 1.376}
{"bond": "O4-C5", "length_angstrom": 1.377}
{"bond": "C5:C6", "length_angstrom": 1.385}
{"bond": "C6:C7", "length_angstrom": 1.387}
{"bond": "C7-Cl8", "length_angstrom": 1.726}
{"bond": "C7:N9", "length_angstrom": 1.322}
{"bond": "N9:C10", "length_angstrom": 1.323}
{"bond": "C10-Br11", "length_angstrom": 1.887}
{"bond": "C10:C12", "length_angstrom": 1.387}
{"bond": "C12:C5", "length_angstrom": 1.387}

{"angle": "C1-C2-O3", "value_degrees": 127.0}
{"angle": "C1-C2-O4", "value_degrees": 109.5}
{"angle": "O3-C2-O4", "value_degrees": 123.4}
{"angle": "C2-O4-C5", "value_degrees": 118.9}
{"angle": "O4-C5-C6", "value_degrees": 116.7}
{"angle": "O4-C5-C12", "value_degrees": 122.6}
{"angle": "C6-C5-C12", "value_degrees": 120.6}
{"angle": "C5-C6-C7", "value_degrees": 116.7}
{"angle": "C6-C7-Cl8", "value_degrees": 118.6}
{"angle": "C6-C7-N9", "value_degrees": 124.8}
{"angle": "Cl8-C7-N9", "value_degrees": 116.6}
{"angle": "C7-N9-C10", "value_degrees": 116.4}
{"angle": "N9-C10-Br11", "value_degrees": 116.2}
{"angle": "N9-C10-C12", "value_degrees": 125.4}